Isomers of C7H12N2O5 (computed, isolated molecules, 298.15 K, from a machine-learned potential, ±1 kJ/mol)

{"isomer": "COC(=O)[C@H]1C[C@H](NO)O[C@@H]1/C=N/O", "enthalpy_above_the_lowest_of_these_kj_per_mol": 0}
{"isomer": "COC(=O)[C@H]1C[C@H](NO)O[C@@H]1/C=N\\O", "enthalpy_above_the_lowest_of_these_kj_per_mol": 0}
{"isomer": "COC(=O)[C@H]1C[C@H](NO)O[C@H]1/C=N\\O", "enthalpy_above_the_lowest_of_these_kj_per_mol": 0}
{"isomer": "COC(=O)[C@H]1C[C@H](NO)O[C@H]1/C=N/O", "enthalpy_above_the_lowest_of_these_kj_per_mol": 1}